Bond lengths and angles, calculated (isolated molecules, atoms numbered as in the SMILES, hydrogens last)

**C=CC/N=C/C=C/c1ccc(Cl)cc1**

bond,length (Å)
C1=C2,1.331
C2-C3,1.500
C3-N4,1.447
N4=C5,1.274
C5-C6,1.452
C6=C7,1.343
C7-C8,1.462
C8:C9,1.397
C9:C10,1.389
C10:C11,1.387
C11-Cl12,1.729
C11:C13,1.391
C13:C14,1.385
C14:C8,1.400
C1-H15,1.080
C1-H16,1.080
C2-H17,1.084
C3-H18,1.093
C3-H19,1.099
C5-H20,1.097
C6-H21,1.082
C7-H22,1.086
C9-H23,1.082
C10-H24,1.080
C13-H25,1.080
C14-H26,1.081

angle,value (degrees)
C1-C2-C3,125.1
C2-C3-N4,112.4
C3-N4-C5,116.8
N4-C5-C6,121.4
C5-C6-C7,121.5
C6-C7-C8,126.9
C7-C8-C9,118.9
C7-C8-C14,122.9
C9-C8-C14,118.2
C8-C9-C10,121.4
C9-C10-C11,119.0
C10-C11-Cl12,119.6
C10-C11-C13,120.9
Cl12-C11-C13,119.5

**NC/C=C/C(=O)CC=O**

bond,length (Å)
N1-C2,1.449
C2-C3,1.502
C3=C4,1.338
C4-C5,1.473
C5=O6,1.215
C5-C7,1.525
C7-C8,1.510
C8=O9,1.206
N1-H10,1.011
N1-H11,1.011
C2-H12,1.092
C2-H13,1.093
C3-H14,1.085
C4-H15,1.083
C7-H16,1.089
C7-H17,1.087
C8-H18,1.103

angle,value (degrees)
N1-C2-C3,118.1
C2-C3-C4,125.0
C3-C4-C5,124.3
C4-C5-O6,120.8
C4-C5-C7,119.1
O6-C5-C7,120.0
C5-C7-C8,109.6
C7-C8-O9,123.8

**NC/C=C\C(=O)CC=O**

bond,length (Å)
N1-C2,1.463
C2-C3,1.496
C3=C4,1.343
C4-C5,1.472
C5=O6,1.219
C5-C7,1.518
C7-C8,1.513
C8=O9,1.205
N1-H10,1.010
N1-H11,1.012
C2-H12,1.092
C2-H13,1.092
C3-H14,1.085
C4-H15,1.082
C7-H16,1.092
C7-H17,1.086
C8-H18,1.102

angle,value (degrees)
N1-C2-C3,109.6
C2-C3-C4,127.4
C3-C4-C5,123.8
C4-C5-O6,123.1
C4-C5-C7,117.5
O6-C5-C7,119.3
C5-C7-C8,109.8
C7-C8-O9,123.4

**O=C(NOC(F)(F)F)N[N+](=O)[O-]**

bond,length (Å)
O1=C2,1.197
C2-N3,1.375
N3-O4,1.394
O4-C5,1.374
C5-F6,1.314
C5-F7,1.320
C5-F8,1.327
C2-N9,1.418
N9-N10,1.384
N10=O11,1.220
N10-O12,1.211
N3-H13,1.011
N9-H14,1.009

angle,value (degrees)
O1-C2-N3,126.3
O1-C2-N9,118.5
N3-C2-N9,114.9
C2-N3-O4,112.4
N3-O4-C5,109.5
O4-C5-F6,105.8
O4-C5-F7,112.3
O4-C5-F8,111.5
F6-C5-F7,109.9
F6-C5-F8,109.4
F7-C5-F8,108.0
C2-N9-N10,127.6
N9-N10-O11,118.3
N9-N10-O12,115.0

**C=C[C@H]([SiH3])O/C=C/C(C)(C)C**

bond,length (Å)
C1=C2,1.331
C2-C3,1.497
C3-Si4,1.896
C3-O5,1.425
O5-C6,1.367
C6=C7,1.332
C7-C8,1.508
C8-C9,1.532
C8-C10,1.525
C8-C11,1.532
C1-H12,1.080
C1-H13,1.081
C2-H14,1.085
C3-H15,1.097
Si4-H16,1.473
Si4-H17,1.477
Si4-H18,1.474
C6-H19,1.080
C7-H20,1.084
C9-H21,1.091
C9-H22,1.090
C9-H23,1.091
C10-H24,1.090
C10-H25,1.090
C10-H26,1.090
C11-H27,1.090
C11-H28,1.091
C11-H29,1.091

angle,value (degrees)
C1-C2-C3,125.0
C2-C3-Si4,110.8
C2-C3-O5,113.7
Si4-C3-O5,104.9
C3-O5-C6,117.5
O5-C6-C7,127.6
C6-C7-C8,125.0
C7-C8-C9,108.4
C7-C8-C10,112.7
C7-C8-C11,108.5
C9-C8-C10,109.1
C9-C8-C11,108.9
C10-C8-C11,109.1